## Electron affinities of radicals, computed (isolated molecules, 298.15 K, machine-learned potential, ±0.5 kcal/mol)

radical: anion, electron affinity (kcal/mol)
CC1CC([NH])CO1: CC1CC([NH-])CO1, 23.8
C[N]C1(S)CC1CO: C[N-]C1(S)CC1CO, 39.8
Nc1ccc([CH]S(N)(=O)=O)cc1: Nc1ccc([CH-]S(N)(=O)=O)cc1, 45.5
[NH]c1ccc(CS(N)(=O)=O)cc1: [NH-]c1ccc(CS(N)(=O)=O)cc1, 50.5
[CH2]S(=O)(=O)C[SiH2]C(C)(C)C: [CH2-]S(=O)(=O)C[SiH2]C(C)(C)C, 55.2
CNC1([S])CC1CO: CNC1([S-])CC1CO, 56.7
[CH2]S(=O)(=O)CC(=O)NCC(C)(C)C: [CH2-]S(=O)(=O)CC(=O)NCC(C)(C)C, 63.1
CC(C)(C)[SiH2][CH]S(C)(=O)=O: CC(C)(C)[SiH2][CH-]S(C)(=O)=O, 64.1
[CH2]C(=O)CS(=O)(=O)NCC1CC1: [CH2-]C(=O)CS(=O)(=O)NCC1CC1, 64.6
CC(=O)[CH]S(=O)(=O)NCC1CC1: CC(=O)[CH-]S(=O)(=O)NCC1CC1, 69.2
CC(C)(C)CNC(=O)[CH]S(C)(=O)=O: CC(C)(C)CNC(=O)[CH-]S(C)(=O)=O, 70.4
[NH]S(=O)(=O)Cc1ccc(N)cc1: [NH-]S(=O)(=O)Cc1ccc(N)cc1, 75.7
CC(=O)CS(=O)(=O)[N]CC1CC1: CC(=O)CS(=O)(=O)[N-]CC1CC1, 77.6
CC(C)(C)C[N]C(=O)CS(C)(=O)=O: CC(C)(C)C[N-]C(=O)CS(C)(=O)=O, 77.9